Geometry and vibrations (computed, isolated molecules, Å, at the energy minimum):

**NNCC(=O)Nc1ccc(NS(=O)(=O)c2ccno2)nc1, C10H12N6O4S**

33
NNCC(=O)Nc1ccc(NS(=O)(=O)c2ccno2)nc1 C10H12N6O4S
H 3.7258 -2.0591 -3.3229
H -1.0144 -2.1688 1.8492
C -3.8883 2.7566 1.4054
N 2.1798 0.6882 -4.3440
C -0.3246 -1.4398 1.4564
N -0.6886 0.0331 3.3978
O -2.8679 0.8736 1.1824
H -4.3894 3.6567 1.0926
C -2.9803 1.1231 2.4953
C 2.8152 -1.4897 -3.5182
O 1.1872 -2.7382 -2.2846
H -0.2946 0.8656 3.8197
O -2.5487 0.4928 4.9149
S -2.3030 -0.0432 3.6228
C -3.6124 2.2991 2.7210
C 0.3207 -1.6431 0.2474
C 1.2182 -0.6732 -0.2022
N 3.1639 -0.0880 -3.6658
O -2.7482 -1.3285 3.2212
H 2.5672 -0.0058 -1.6367
N 0.7886 0.6630 1.7456
H 1.4733 0.9543 -3.6708
N -3.4524 1.9303 0.4900
H 0.1480 -2.5321 -0.3352
C 1.4254 0.4490 0.5975
H 1.7165 0.1278 -5.0548
H 2.1316 1.2126 0.2913
C -0.0700 -0.2638 2.1523
C 1.8749 -1.7379 -2.3450
H 4.0238 0.0114 -4.1830
N 1.9295 -0.7559 -1.4035
H -3.8430 2.7478 3.6685
H 2.3362 -1.9177 -4.4045

Vibrational wavenumbers, cm⁻¹: 12, 19, 37, 43, 52, 76, 97, 101, 121, 150, 165, 193, 230, 267, 291, 319, 336, 341, 378, 406, 414, 423, 438, 512, 526, 554, 566, 595, 605, 634, 650, 666, 679, 697, 728, 766, 816, 828, 851, 873, 888, 913, 914, 922, 925, 931, 952, 974, 984, 989, 1008, 1035, 1046, 1100, 1154, 1171, 1173, 1215, 1229, 1236, 1244, 1276, 1286, 1308, 1315, 1326, 1357, 1378, 1388, 1429, 1460, 1471, 1484, 1505, 1527, 1572, 1604, 1633, 1655, 1694, 1762, 3017, 3085, 3156, 3237, 3254, 3258, 3296, 3438, 3532, 3550, 3554, 3569
Zero-point energy: 154.2 kcal/mol
Entropy at 298.15 K (vibrations below 60 cm^-1 counted as 60): 599.1 J/(mol K)
Rotational constants (GHz): 0.593, 0.133, 0.121

**O=[N+]([O-])c1ccc(/C=N\O)cn1, C6H5N3O3**

17
O=[N+]([O-])c1ccc(/C=N\O)cn1 C6H5N3O3
O -2.2367 -2.4326 -0.0538
O 2.0824 2.1731 2.5766
H 0.3901 0.5032 2.4545
C -1.1202 -1.3037 -1.6259
C -0.4148 -0.4338 0.6779
H -2.8867 -3.1388 -0.0756
H 0.5633 0.5241 -2.4144
N -1.9797 -2.2284 -1.4066
N 2.0370 2.2926 1.3582
H -1.0552 -1.1183 1.2046
O 2.6241 3.1290 0.7049
C 0.3803 0.4620 1.3781
N 1.2522 1.3591 -0.6760
H -0.9373 -1.1623 -2.6838
C 0.4919 0.4905 -1.3342
C 1.1759 1.3172 0.6363
C -0.3663 -0.4328 -0.7208

Vibrational wavenumbers, cm⁻¹: 25, 38, 93, 158, 241, 247, 325, 368, 413, 420, 474, 530, 575, 600, 645, 698, 766, 792, 851, 875, 880, 909, 958, 962, 1011, 1042, 1136, 1176, 1222, 1300, 1345, 1363, 1379, 1386, 1431, 1504, 1602, 1627, 1643, 1691, 3171, 3177, 3245, 3271, 3836
Zero-point energy: 73.5 kcal/mol
Entropy at 298.15 K (vibrations below 60 cm^-1 counted as 60): 416.1 J/(mol K)
Rotational constants (GHz): 3.054, 0.468, 0.406

**Cc1cncc(C#Cc2nnc(O)s2)c1B(O)O, C10H8BN3O3S**

26
Cc1cncc(C#Cc2nnc(O)s2)c1B(O)O C10H8BN3O3S
C 0.8641 1.6877 0.4449
H -3.4810 -1.5492 1.0845
C 0.7527 -3.1593 -1.7385
O -2.0354 0.2290 0.6971
N -0.0213 3.7134 1.3715
C 0.9890 3.0018 0.9508
C 0.6582 -0.7476 -0.5506
B -1.8014 -1.0477 0.3047
N 0.3568 4.9525 1.8030
H 1.5854 6.8600 2.3774
C 0.7544 0.5629 0.0072
C -0.4362 -2.7981 -1.0993
C -0.5050 -1.5428 -0.4663
H 2.6831 -0.6050 -1.2625
C 1.7959 -1.2232 -1.2129
S 2.5268 3.8098 1.0510
O 2.2619 6.2579 2.0429
H -1.3329 0.8610 0.5270
C -1.5703 -3.7844 -1.1422
N 1.8539 -2.4108 -1.7997
C 1.6351 5.1353 1.6937
H 0.8120 -4.1225 -2.2313
H -1.3059 -4.6183 -1.7893
O -2.7611 -1.9664 0.6043
H -2.4823 -3.3272 -1.5170
H -1.7965 -4.1688 -0.1504

Vibrational wavenumbers, cm⁻¹: 10, 29, 35, 36, 74, 121, 141, 191, 212, 219, 240, 246, 329, 336, 355, 365, 412, 420, 462, 474, 488, 529, 562, 572, 573, 578, 594, 621, 622, 625, 682, 689, 705, 770, 779, 796, 909, 961, 966, 1025, 1043, 1051, 1066, 1106, 1115, 1170, 1196, 1211, 1238, 1291, 1318, 1364, 1418, 1420, 1426, 1447, 1476, 1490, 1494, 1512, 1536, 1576, 1613, 2272, 3058, 3135, 3140, 3164, 3177, 3772, 3821, 3842
Zero-point energy: 112.5 kcal/mol
Entropy at 298.15 K (vibrations below 60 cm^-1 counted as 60): 543.7 J/(mol K)
Rotational constants (GHz): 0.912, 0.161, 0.138

**O=C(O)CC/C(O)=C/[C@H]1CO1, C7H10O4**

21
O=C(O)CC/C(O)=C/[C@H]1CO1 C7H10O4
H -1.3056 0.8499 1.0065
C -0.3788 -0.4517 -0.3193
O 0.0905 -2.1465 2.0183
C -0.5318 0.4098 -1.5310
H 1.5765 0.2212 -2.0162
O 2.5947 2.3124 -1.1801
C 0.8066 0.9892 -1.9773
C -0.6813 -0.9262 2.1216
C -0.8265 -0.1118 0.8979
H -0.9362 -0.2044 -2.3362
H -0.4702 -0.3774 3.0321
H -1.2308 1.2163 -1.3242
H 2.7950 3.0622 -0.6059
H -1.9047 -2.6278 1.4586
O 0.3014 -1.5936 -0.6010
H 0.7290 1.4120 -2.9810
H 0.4246 -2.0695 0.2377
O 0.5604 2.7744 -0.3699
C 1.2657 2.1056 -1.0797
C -1.3182 -2.2385 2.2806
H -1.5603 -2.6057 3.2685

Vibrational wavenumbers, cm⁻¹: 32, 39, 59, 76, 130, 186, 255, 284, 353, 418, 446, 512, 526, 616, 632, 663, 699, 758, 774, 792, 824, 862, 896, 953, 981, 986, 1056, 1086, 1107, 1157, 1166, 1180, 1191, 1214, 1249, 1280, 1320, 1371, 1386, 1425, 1428, 1452, 1473, 1479, 1524, 1739, 1814, 3057, 3067, 3118, 3120, 3135, 3144, 3208, 3220, 3596, 3772
Zero-point energy: 106.2 kcal/mol
Entropy at 298.15 K (vibrations below 60 cm^-1 counted as 60): 440.0 J/(mol K)
Rotational constants (GHz): 2.233, 0.559, 0.529

**CCc1cc(C(C)=O)ccc1SC, C11H14OS**

27
CCc1cc(C(C)=O)ccc1SC C11H14OS
H -1.8853 -1.8022 3.1752
H -0.3971 -0.8604 3.0653
H -0.5932 -2.3124 2.0844
C -1.7268 -0.6121 1.3681
C 0.1742 -2.4124 -3.1622
H 2.0496 1.1282 -2.0574
H -2.4365 -1.2210 0.8068
H 1.5676 2.4320 -0.0272
C -0.6862 -0.0874 0.4166
S -0.3697 1.9709 2.1512
C 0.9236 -1.1341 -2.8782
C 0.7086 3.4040 2.0709
H 1.7566 3.1154 2.0927
C 1.2912 0.7982 -1.3621
C 0.5937 -0.3760 -1.6385
H 0.3147 -3.1261 -2.3506
C 0.0315 1.0938 0.6804
H -0.9478 -1.7031 -0.9375
H -2.2935 0.2188 1.7926
H 0.5459 -2.8351 -4.0897
C 1.0141 1.5256 -0.2167
H 0.4826 3.9825 2.9631
H -0.8948 -2.2186 -3.2495
H 0.4988 4.0088 1.1923
C -1.1140 -1.4471 2.4930
C -0.3881 -0.7974 -0.7413
O 1.7804 -0.7328 -3.6419

Vibrational wavenumbers, cm⁻¹: 46, 55, 74, 91, 130, 151, 172, 201, 226, 237, 265, 285, 322, 338, 391, 446, 465, 513, 544, 576, 628, 641, 716, 748, 752, 798, 840, 882, 913, 969, 974, 987, 988, 1002, 1047, 1060, 1092, 1093, 1122, 1167, 1214, 1269, 1292, 1318, 1338, 1359, 1360, 1395, 1412, 1437, 1478, 1478, 1488, 1493, 1498, 1506, 1516, 1517, 1603, 1643, 1739, 3039, 3042, 3046, 3049, 3083, 3117, 3118, 3124, 3142, 3150, 3165, 3178, 3204, 3222
Zero-point energy: 140.1 kcal/mol
Entropy at 298.15 K (vibrations below 60 cm^-1 counted as 60): 491.7 J/(mol K)
Rotational constants (GHz): 1.189, 0.426, 0.324

**FC(F)(F)[C@H]1C[C@H]2OCC[C@]21NCc1nccnn1, C11H13F3N4O**

32
FC(F)(F)[C@H]1C[C@H]2OCC[C@]21NCc1nccnn1 C11H13F3N4O
H -1.2106 -1.6148 1.5159
H -0.1339 -1.4780 2.8880
N 1.4095 -3.7961 -0.1304
N 0.4962 -3.1135 0.5548
H -2.5732 0.0215 0.9632
H -3.8207 1.6732 -0.2263
C -2.0701 0.3788 0.0661
N 2.0336 -1.3439 0.9779
C -0.8144 2.3757 0.5243
C 0.3498 0.2217 -1.9176
C -0.2531 -1.2105 1.8358
F 1.3872 0.5159 -2.7170
N -0.2667 0.2358 1.7451
C -2.7494 1.6641 -0.4053
H -2.0856 -0.4073 -0.6852
C 2.9323 -2.0251 0.2877
F 0.3893 -1.1022 -1.6994
H 3.9206 -1.5961 0.1837
H -2.5691 1.8430 -1.4678
C 0.0635 2.5080 -0.7421
O -2.1727 2.7030 0.3820
C 2.6114 -3.2554 -0.2805
H -0.5265 2.7534 -1.6217
H -0.4267 2.8701 1.4119
F -0.7618 0.4599 -2.6292
C 0.4144 1.0089 -0.6433
H 0.6323 0.6000 2.0334
H 3.3244 -3.8260 -0.8572
H 1.4053 0.8407 -0.2253
C -0.6669 0.8286 0.4887
C 0.8291 -1.9273 1.0628
H 0.9023 3.1940 -0.6731

Vibrational wavenumbers, cm⁻¹: 26, 48, 53, 76, 91, 118, 150, 176, 201, 229, 267, 297, 311, 346, 369, 374, 419, 452, 468, 517, 527, 570, 601, 621, 639, 662, 678, 694, 749, 761, 797, 845, 856, 870, 880, 915, 940, 969, 996, 998, 1008, 1018, 1028, 1064, 1072, 1075, 1104, 1111, 1123, 1144, 1156, 1168, 1190, 1207, 1212, 1232, 1243, 1260, 1268, 1281, 1304, 1307, 1310, 1346, 1356, 1370, 1393, 1411, 1424, 1450, 1477, 1487, 1494, 1526, 1537, 1572, 1602, 3042, 3046, 3076, 3093, 3104, 3112, 3126, 3129, 3139, 3154, 3178, 3210, 3530
Zero-point energy: 155.6 kcal/mol
Entropy at 298.15 K (vibrations below 60 cm^-1 counted as 60): 528.7 J/(mol K)
Rotational constants (GHz): 0.665, 0.316, 0.265